Computed conformers (gas phase, atoms numbered as in the SMILES, hydrogens last, from a machine-learned potential, ±0.004 eV):

C#CCCOC(=O)OCF

{"conformer": "1", "shape": "C2-C3-C4-O5 176°; C3-C4-O5-C6 81°; C4-O5-C6-O7 1°; O5-C6-O8-C9 175°; C6-O8-C9-F10 -83°", "relative_energy_ev": 0.000}
{"conformer": "2", "shape": "C2-C3-C4-O5 -180°; C3-C4-O5-C6 -179°; C4-O5-C6-O7 1°; O5-C6-O8-C9 176°; C6-O8-C9-F10 -82°", "relative_energy_ev": 0.012}
{"conformer": "3", "shape": "C2-C3-C4-O5 -60°; C3-C4-O5-C6 -79°; C4-O5-C6-O7 0°; O5-C6-O8-C9 176°; C6-O8-C9-F10 -83°", "relative_energy_ev": 0.023}
{"conformer": "4", "shape": "C2-C3-C4-O5 61°; C3-C4-O5-C6 79°; C4-O5-C6-O7 1°; O5-C6-O8-C9 176°; C6-O8-C9-F10 -83°", "relative_energy_ev": 0.026}
{"conformer": "5", "shape": "C2-C3-C4-O5 67°; C3-C4-O5-C6 -178°; C4-O5-C6-O7 0°; O5-C6-O8-C9 -176°; C6-O8-C9-F10 84°", "relative_energy_ev": 0.039}

17
C#CCCOC(=O)OCF conformer 1, 0.000 eV
C -3.6739 1.1721 -1.6614
C -2.5226 1.1132 -1.3117
C -1.1271 0.9862 -0.9025
C -0.6595 -0.4526 -1.0619
O 0.7413 -0.5613 -0.7576
C 1.0244 -0.6365 0.5356
O 0.2438 -0.6381 1.4454
O 2.3655 -0.7283 0.6485
C 2.8422 -0.7150 1.9639
F 2.9385 0.5761 2.3940
H -4.6892 1.2411 -1.9632
H -0.4999 1.6373 -1.5115
H -1.0168 1.2879 0.1387
H -1.2260 -1.1176 -0.4155
H -0.7444 -0.7769 -2.0940
H 3.8377 -1.1425 1.9266
H 2.1659 -1.2453 2.6266

17
C#CCCOC(=O)OCF conformer 2, 0.012 eV
C 1.0344 -1.4699 -3.9992
C 0.9249 -0.6542 -3.1197
C 0.7737 0.2962 -2.0215
C 0.2160 -0.3993 -0.7952
O 0.0999 0.6119 0.2197
C -0.3663 0.1647 1.3774
O -0.6701 -0.9642 1.6389
O -0.4245 1.2155 2.2219
C -0.9832 0.9272 3.4719
F -2.3434 0.9640 3.3778
H 1.1340 -2.1804 -4.7815
H 0.1047 1.1041 -2.3167
H 1.7380 0.7420 -1.7787
H -0.7643 -0.8286 -0.9898
H 0.8780 -1.1890 -0.4471
H -0.6605 1.7226 4.1342
H -0.6913 -0.0628 3.8077

17
C#CCCOC(=O)OCF conformer 3, 0.023 eV
C -2.6673 -2.1260 0.7663
C -2.1351 -1.0866 1.0613
C -1.4896 0.1815 1.3908
C -1.2502 1.0509 0.1671
O -0.4022 0.3995 -0.7913
C 0.8902 0.4358 -0.5035
O 1.4021 0.9501 0.4521
O 1.5389 -0.2245 -1.4834
C 2.9340 -0.1984 -1.3834
F 3.4030 0.9627 -1.9251
H -3.1333 -3.0444 0.5094
H -0.5409 0.0023 1.8953
H -2.1191 0.7446 2.0821
H -0.7971 1.9945 0.4612
H -2.1754 1.2285 -0.3716
H 3.2926 -1.0286 -1.9815
H 3.2495 -0.2421 -0.3460

17
C#CCCOC(=O)OCF conformer 4, 0.026 eV
C -1.0309 1.6220 -2.8736
C -0.8916 1.7352 -1.6826
C -0.7405 1.8525 -0.2346
C -1.4196 0.7202 0.5178
O -0.8592 -0.5564 0.1715
C 0.2905 -0.8346 0.7680
O 0.8747 -0.1503 1.5619
O 0.6861 -2.0486 0.3359
C 1.9346 -2.4607 0.8144
F 2.9176 -1.9093 0.0465
H -1.1478 1.5219 -3.9237
H 0.3150 1.8805 0.0339
H -1.1826 2.7910 0.1042
H -2.4654 0.6389 0.2395
H -1.3243 0.8726 1.5900
H 1.9614 -3.5373 0.6907
H 2.0821 -2.1376 1.8400

C#CCCOC(=O)OCS

{"conformer": "1", "shape": "C2-C3-C4-O5 176°; C3-C4-O5-C6 81°; C4-O5-C6-O7 1°; O5-C6-O8-C9 178°; C6-O8-C9-S10 -76°", "relative_energy_ev": 0.000}
{"conformer": "2", "shape": "C2-C3-C4-O5 180°; C3-C4-O5-C6 178°; C4-O5-C6-O7 0°; O5-C6-O8-C9 178°; C6-O8-C9-S10 -76°", "relative_energy_ev": 0.011}
{"conformer": "3", "shape": "C2-C3-C4-O5 -61°; C3-C4-O5-C6 -79°; C4-O5-C6-O7 -1°; O5-C6-O8-C9 178°; C6-O8-C9-S10 -77°", "relative_energy_ev": 0.025}
{"conformer": "4", "shape": "C2-C3-C4-O5 -61°; C3-C4-O5-C6 -79°; C4-O5-C6-O7 -1°; O5-C6-O8-C9 -178°; C6-O8-C9-S10 77°", "relative_energy_ev": 0.027}
{"conformer": "5", "shape": "C2-C3-C4-O5 -66°; C3-C4-O5-C6 178°; C4-O5-C6-O7 0°; O5-C6-O8-C9 -178°; C6-O8-C9-S10 77°", "relative_energy_ev": 0.036}

18
C#CCCOC(=O)OCS conformer 1, 0.000 eV
C 2.9210 3.1903 0.2760
C 1.9063 2.5495 0.1700
C 0.6902 1.7458 0.0883
C 0.6690 0.7065 1.1996
O -0.5707 -0.0175 1.1889
C -0.6380 -0.9991 0.2958
O 0.2318 -1.3285 -0.4697
O -1.8415 -1.5663 0.3963
C -2.0742 -2.6115 -0.5507
S -2.4245 -2.0303 -2.2142
H 3.8120 3.7615 0.3565
H -0.1862 2.3874 0.1789
H 0.6425 1.2425 -0.8767
H 0.7037 1.1824 2.1744
H 1.4995 0.0132 1.0955
H -1.2277 -3.2896 -0.5639
H -2.9660 -3.1151 -0.1959
H -1.1472 -1.8211 -2.5491

18
C#CCCOC(=O)OCS conformer 2, 0.011 eV
C -1.3909 2.2252 -3.7578
C -0.6417 1.9897 -2.8447
C 0.2395 1.6749 -1.7240
C -0.2662 0.4591 -0.9721
O 0.6660 0.2371 0.0972
C 0.3550 -0.7847 0.8868
O -0.6067 -1.4995 0.7743
O 1.2977 -0.8855 1.8260
C 1.0564 -1.9206 2.7819
S -0.1933 -1.5116 4.0053
H -2.0427 2.4435 -4.5665
H 1.2494 1.4841 -2.0861
H 0.2920 2.5240 -1.0430
H -0.3018 -0.4202 -1.6117
H -1.2584 0.6288 -0.5599
H 0.7896 -2.8382 2.2685
H 1.9942 -2.0340 3.3133
H -1.2380 -1.7721 3.2127

18
C#CCCOC(=O)OCS conformer 3, 0.025 eV
C 1.4511 -1.9625 -2.8412
C 0.5407 -1.9086 -2.0544
C -0.5681 -1.8189 -1.1077
C -1.2487 -0.4596 -1.1292
O -0.3438 0.5957 -0.7739
C -0.1117 0.7154 0.5278
O -0.5919 0.0400 1.4034
O 0.7504 1.7172 0.7042
C 1.0630 1.9841 2.0730
S -0.2191 2.8766 2.9598
H 2.2550 -2.0121 -3.5323
H -1.3185 -2.5730 -1.3511
H -0.2186 -2.0286 -0.0976
H -2.0922 -0.4537 -0.4430
H -1.5773 -0.2053 -2.1319
H 1.2920 1.0549 2.5839
H 1.9330 2.6297 2.0394
H -0.9952 1.8088 3.1708

18
C#CCCOC(=O)OCS conformer 4, 0.027 eV
C -1.1330 -2.1243 2.6448
C -0.1600 -1.5879 2.1801
C 1.0106 -0.9163 1.6222
C 0.8372 0.5915 1.5356
O -0.2612 0.9522 0.6862
C -0.0001 0.8958 -0.6142
O 1.0528 0.5943 -1.1180
O -1.1051 1.2431 -1.2746
C -0.9768 1.1845 -2.6970
S -1.0450 -0.4784 -3.3722
H -1.9910 -2.6019 3.0471
H 1.2328 -1.3078 0.6302
H 1.8809 -1.1168 2.2496
H 0.5786 1.0095 2.5033
H 1.7479 1.0501 1.1578
H -1.8404 1.7178 -3.0770
H -0.0574 1.6729 -3.0017
H 0.2293 -0.7783 -3.1022